Reaction enthalpies from bond strengths (computed, gas phase, 298.15 K, bond dissociation enthalpies in kcal/mol, ±0.4 kcal/mol)

CPCO + CCl -> CO + CPCCl
Broken: O-C in CPCO 87.6, C-Cl in CCl 83.6
Formed: O-C in CO 91.8, C-Cl in CPCCl 79.2
ΔH = 171.2 - 171.0 = 0.2 kcal/mol

CPN + S -> NS + CP
Broken: N-P in CPN 79.6, S-H in S 90.9
Formed: N-S in NS 66.6, P-H in CP 81.1
ΔH = 170.5 - 147.7 = 22.8 kcal/mol